## Vibrations, calculated (gas phase, harmonic)

### C=C[C@@H]1C=C1[C@@H]1CO1, C7H8O

Vibrational wavenumbers, cm⁻¹: 64, 81, 132, 177, 288, 316, 434, 505, 560, 622, 726, 752, 843, 872, 900, 920, 960, 982, 1015, 1065, 1079, 1111, 1161, 1166, 1174, 1218, 1278, 1313, 1347, 1398, 1464, 1521, 1680, 1835, 3096, 3113, 3137, 3148, 3159, 3214, 3239, 3284
Zero-point energy: 337 kJ/mol
Entropy at 298.15 K (vibrations below 60 cm^-1 counted as 60): 372.7 J/(mol K)
Rotational constants (GHz): 3.662, 1.373, 1.111

### C=C[C@@H]1C=C1CCl, C6H7Cl

Vibrational wavenumbers, cm⁻¹: 52, 78, 160, 182, 290, 332, 386, 518, 689, 716, 756, 775, 901, 921, 926, 988, 1005, 1016, 1067, 1149, 1184, 1200, 1305, 1315, 1351, 1464, 1476, 1681, 1846, 3079, 3082, 3134, 3141, 3150, 3240, 3289
Zero-point energy: 286 kJ/mol
Entropy at 298.15 K (vibrations below 60 cm^-1 counted as 60): 369.4 J/(mol K)
Rotational constants (GHz): 7.587, 0.865, 0.819